Calculated enthalpies of isomers (gas phase, 298.15 K):

C15H22OS2 (±0.012 eV)

| isomer | ΔH relative to the lowest isomer listed (eV) |
| --- | --- |
| O=C(C[C@H]1CC[C@H]2CC[C@@H]2C1)[C@@]12SCCC[C@@H]1S2 | 0.000 |
| O=C(C[C@H]1CC[C@H]2CC[C@@H]2C1)[C@]12SCCC[C@H]1S2 | 0.073 |

C12H15NO2 (±0.011 eV)

| isomer | ΔH relative to the lowest isomer listed (eV) |
| --- | --- |
| C/N=C(/CCC(=O)O)Cc1ccccc1 | 0.000 |
| C/N=C(\CCC(=O)O)Cc1ccccc1 | 0.126 |

C10H12O3 (±0.02 eV)

| isomer | ΔH relative to the lowest isomer listed (eV) |
| --- | --- |
| O=C(O)c1cccc(CCCO)c1 | 0.000 |
| CCc1cccc(C(=O)OCO)c1 | 0.093 |
| CCCOC(=O)c1cccc(O)c1 | 0.183 |
| Cc1cccc(C(=O)OCCO)c1 | 0.331 |
| CCOC(=O)c1cccc(CO)c1 | 0.386 |
| COCCc1cccc(C(=O)O)c1 | 0.424 |
| CCOC(=O)c1cccc(OC)c1 | 0.632 |
| COCOC(=O)c1cccc(C)c1 | 0.644 |

C8H14ClF2N (±0.01 eV)

| isomer | ΔH relative to the lowest isomer listed (eV) |
| --- | --- |
| N[C@H]1CCC[C@@H](Cl)C[C@@H]1C(F)F | 0.000 |
| N[C@H]1CCC[C@H](Cl)C[C@@H]1C(F)F | 0.007 |
| N[C@H]1CCC[C@H](Cl)C[C@H]1C(F)F | 0.054 |
| N[C@H]1CCC[C@@H](Cl)C[C@H]1C(F)F | 0.061 |